# Effects of one substituent, calculated (isolated molecules, 298.15 K, ±2 kJ/mol)

## Bond dissociation enthalpy

substituent,molecule,product,bond dissociation enthalpy (kJ/mol)
2-furyl,CC(C#N)c1ccco1,[CH2]C(C#N)c1ccco1 + [H],431.4
difluoromethyl,CC(C#N)C(F)F,[CH2]C(C#N)C(F)F + [H],432.3
silyl,CC([SiH3])C#N,[CH2]C([SiH3])C#N + [H],420.4
formyl,CC(C#N)C=O,[CH2]C(C#N)C=O + [H],432.6
dimethylphosphino,CC(C#N)P(C)C,[CH2]C(C#N)P(C)C + [H],423.7

substituent,molecule,product,bond dissociation enthalpy (kJ/mol)
carboxy,Nc1cccc(NCC(=O)O)c1,Nc1c[c]cc(NCC(=O)O)c1 + [H],470.1
phenyl,Nc1cccc(NCc2ccccc2)c1,Nc1c[c]cc(NCc2ccccc2)c1 + [H],469.6
mercapto,Nc1cccc(NCS)c1,Nc1c[c]cc(NCS)c1 + [H],470.4
ethynyl,C#CCNc1cccc(N)c1,C#CCNc1c[c]cc(N)c1 + [H],470.2
methoxy,COCNc1cccc(N)c1,COCNc1c[c]cc(N)c1 + [H],469.8

## Deprotonation enthalpy

substituent,molecule,product,deprotonation enthalpy (kJ/mol)
methoxycarbonyl,COC(=O)CCCCCCl,COC(=O)[CH-]CCCCCl,1533.4
carbamoyl,NC(=O)CCCCCCl,NC(=O)[CH-]CCCCCl,1547.3
formyl,O=CCCCCCCl,O=C[CH-]CCCCCl,1506.6
carboxy,O=C(O)CCCCCCl,O=C(O)[CH-]CCCCCl,1508.0
cyano,N#CCCCCCCl,N#C[CH-]CCCCCl,1541.3